Distorted molecules: computed positions (Å) and forces (meV/Å, ±9); atoms in the order of the SMILES, hydrogens last

O=C/C=C/C=C\CC(=O)O:

Energy above the relaxed shape: 1558 meV

atom  x (Å)   y (Å)   z (Å)   Fx (meV/Å)  Fy (meV/Å)  Fz (meV/Å)
O1    4.520   0.053   -1.817  1017        -115        515
C2    3.567   -0.045  -1.063  792         942         -4880
C3    2.281   0.117   -1.626  -4177       433         -856
C4    1.187   -0.047  -0.837  -1373       105         134
C5    -0.273  0.080   -1.238  5303        678         -2633
C6    -1.348  -0.066  -0.573  439         -1571       6094
C7    -1.362  -0.446  0.953   2956        3923        -834
C8    -2.441  0.328   1.690   2643        -3699       1041
O9    -3.370  0.805   1.150   -1405       1399        452
O10   -2.229  0.059   3.077   -2530       2028        -1784
H11   3.649   -0.244  -0.084  417         -797        3905
H12   2.044   0.393   -2.695  1107        -457        1172
H13   1.358   -0.231  0.209   125         -267        369
H14   -0.349  0.402   -2.254  -194        106         -691
H15   -2.263  0.146   -0.904  -3346       682         -1739
H16   -0.323  -0.198  1.472   -2094       -363        -1122
H17   -1.444  -1.460  1.081   -723        -2480       469
H18   -3.070  0.461   3.419   1042        -547        389

O=[N+]([O-])[C@@H]1C[C@H]1/C=C\c1ccccc1:

Energy above the relaxed shape: 8495 meV

atom  x (Å)   y (Å)   z (Å)   Fx (meV/Å)  Fy (meV/Å)  Fz (meV/Å)
O1    -3.936  0.095   -0.858  -431        -2486       -1102
N2    -2.895  -0.035  -1.555  -9067       22234       19228
O3    -2.483  -0.671  -2.226  9363        -18043      -17375
C4    -2.072  1.400   -1.180  -1985       -424        1037
C5    -1.232  1.978   -2.370  -1236       -3123       2767
C6    -0.631  1.160   -1.196  820         -603        -505
C7    0.200   1.816   -0.175  -115        3269        -1018
C8    1.078   1.324   0.696   -688        -469        1778
C9    1.201   -0.044  1.135   975         -5453       -1447
C10   0.207   -1.133  0.934   -5685       18919       -2574
C11   0.235   -2.297  0.994   7141        -14987      4369
C12   1.710   -2.830  1.629   -6488       -1771       -3226
C13   2.699   -2.033  1.547   4372        2812        1962
C14   2.422   -0.674  1.370   2078        6845        326
H15   -2.687  1.982   -0.283  1884        -1532       -2851
H16   -1.486  1.475   -3.294  483         484         -176
H17   -1.201  2.976   -2.149  382         2536        -720
H18   -0.314  0.147   -1.445  -245        149         -51
H19   0.100   2.969   -0.278  437         -1894       500
H20   1.590   1.903   1.451   164         1029        -580
H21   -0.898  -0.597  0.628   2615        -1514       751
H22   -0.406  -3.088  1.031   -2140       -1325       -522
H23   1.870   -3.860  1.677   -163        -1556       603
H24   3.711   -2.298  1.948   -890        109         -832
H25   3.265   0.262   1.489   -1582       -3203       -344

O=C(CC1CC1)SCc1ccncc1:

Energy above the relaxed shape: 3243 meV

atom  x (Å)   y (Å)   z (Å)   Fx (meV/Å)  Fy (meV/Å)  Fz (meV/Å)
O1    1.317   -1.506  1.000   2190        5651        -3061
C2    1.843   -0.222  0.268   -5804       -9679       8602
C3    2.493   -0.551  -0.861  2915        1006        -4481
C4    1.555   -0.905  -1.991  -233        -24         -266
C5    1.847   -0.400  -3.372  48          42          -1
C6    0.695   0.171   -2.590  52          -79         12
S7    1.408   1.130   1.020   -76         3517        389
C8    0.283   0.745   2.388   48          -770        20
C9    -1.119  0.508   1.916   -98         -40         -128
C10   -1.656  -0.773  1.856   52          -56         25
C11   -2.961  -0.935  1.400   28          6           31
N12   -3.745  0.071   1.010   13          65          -11
C13   -3.220  1.299   1.071   10          -28         -3
C14   -1.930  1.565   1.510   15          33          -3
H15   3.279   -1.299  -0.763  -211        58          386
H16   2.953   0.421   -1.048  830         48          -1328
H17   1.112   -1.887  -1.910  30          46          135
H18   2.721   0.221   -3.498  -1          5           -10
H19   1.624   -1.047  -4.207  -8          -15         9
H20   -0.307  -0.093  -2.890  -11         4           12
H21   0.802   1.169   -2.192  6           46          -12
H22   0.334   1.606   3.052   141         172         -203
H23   0.683   -0.128  2.898   35          -26         -90
H24   -1.065  -1.629  2.145   48          10          -43
H25   -3.395  -1.924  1.345   3           -4          1
H26   -3.864  2.108   0.753   -9          13          4
H27   -1.564  2.584   1.527   -12         0           10

CC(C)[C@@H]1CC[C@@H]1CO:

Energy above the relaxed shape: 1428 meV

atom  x (Å)   y (Å)   z (Å)   Fx (meV/Å)  Fy (meV/Å)  Fz (meV/Å)
C1    1.703   1.257   -1.050  -431        -4120       -420
C2    0.858   0.933   0.225   3156        1871        -103
C3    0.777   2.285   1.005   2178        -2365       1885
C4    -0.471  0.458   -0.155  155         -4847       4356
C5    -1.428  0.043   1.114   -3308       3255        -4002
C6    -2.003  -1.100  0.212   -276        1025        -962
C7    -0.698  -1.047  -0.640  -995        1559        -97
C8    0.307   -2.083  -0.205  -1411       1858        2044
O9    -0.084  -3.354  -0.511  -417        -1738       -784
H10   1.218   1.953   -1.656  -912        1269        -988
H11   2.712   1.558   -0.921  820         364         645
H12   1.773   0.265   -1.683  -130        1799        958
H13   1.498   0.215   0.828   -1149       540         -482
H14   0.280   3.007   0.461   -1042       1556        -1181
H15   1.828   2.626   1.250   -1170       -215        -394
H16   0.283   2.127   1.971   -81         179         -198
H17   -0.983  1.109   -0.718  -1775       2357        -2324
H18   -2.202  0.918   1.405   1777        -2158       -297
H19   -0.893  -0.303  1.889   1831        -970        2852
H20   -2.925  -0.715  -0.343  1267        -709        648
H21   -2.167  -2.092  0.609   -363        -55         388
H22   -0.809  -1.064  -1.717  -144        -412        -396
H23   1.207   -1.784  -0.603  2466        199         -1110
H24   0.434   -2.002  0.899   -151        -366        -571
H25   -0.236  -3.431  -1.465  107         125         533

CC#C[SiH2]OCc1ccco1:

Energy above the relaxed shape: 2780 meV

atom  x (Å)   y (Å)   z (Å)   Fx (meV/Å)  Fy (meV/Å)  Fz (meV/Å)
C1    -0.001  3.061   -0.531  1320        -245        -3307
C2    -0.327  2.030   0.410   -2104       -1402       1336
C3    -0.817  1.204   1.195   1188        1947        -2220
Si4   -1.456  -0.229  2.036   -3176       150         -2035
O5    -1.734  -1.535  1.043   -3116       2285        1968
C6    -0.858  -2.346  0.437   3145        -264        1692
C7    0.075   -1.534  -0.349  3178        -1069       1066
C8    1.458   -1.244  -0.135  -1421       -2258       3245
C9    1.882   -0.419  -1.151  -6534       -1944       -1783
C10   0.667   -0.446  -1.974  8469        6830        -4597
O11   -0.326  -1.022  -1.570  -3679       -3153       3774
H12   -0.548  3.166   -1.553  483         -1246       1729
H13   1.072   2.965   -0.806  -536        -18         29
H14   -0.094  4.052   -0.238  -258        1660        1539
H15   -0.509  -0.528  2.902   2774        -1219       2843
H16   -2.722  0.209   2.761   555         -580        -603
H17   -1.291  -3.020  -0.184  -2057       -1835       -1921
H18   -0.386  -3.023  1.226   293         1019        -1051
H19   2.044   -1.697  0.792   -1434       1257        -2169
H20   2.772   -0.059  -1.405  3232        1487        -931
H21   0.612   0.214   -2.914  -322        -1403       1396

CC(C)(C)[C@@H](CS(C)(=O)=O)N=O:

Energy above the relaxed shape: 4622 meV

atom  x (Å)   y (Å)   z (Å)   Fx (meV/Å)  Fy (meV/Å)  Fz (meV/Å)
C1    -2.124  1.424   -0.170  -2379       -1329       -718
C2    -0.756  1.252   0.285   3328        -1748       780
C3    0.271   2.253   -0.402  -3084       1298        17014
C4    -0.702  1.465   1.825   677         -9380       -2586
C5    -0.197  -0.281  -0.077  -3175       2466        -2095
C6    1.119   -0.638  0.472   -776        -1526       1353
S7    2.052   -1.576  -0.648  -2463       -3052       -1081
C8    1.083   -3.089  -1.027  -1577       1720        5733
O9    3.236   -1.995  -0.039  2267        -287        1281
O10   2.035   -0.907  -1.877  623         1965        -2172
N11   -1.356  -1.221  0.413   4197        3128        4314
O12   -1.868  -1.718  -0.465  -3495       -3137       -4741
H13   -2.894  0.751   0.296   950         385         -262
H14   -2.329  1.409   -1.230  435         -465        -586
H15   -2.433  2.379   0.084   -640        2079        777
H16   -0.167  3.206   -0.199  106         962         318
H17   0.227   2.136   -1.234  -74         -2653       -17570
H18   1.176   2.151   0.081   2027        -1          504
H19   0.309   1.356   2.080   1402        -149        868
H20   -1.316  0.587   2.320   1104        2016        -685
H21   -1.003  2.324   2.032   -2881       7316        2087
H22   -0.285  -0.295  -1.245  455         -257        2025
H23   0.947   -1.298  1.381   697         1197        -636
H24   1.751   0.219   0.573   423         489         803
H25   1.121   -3.677  0.111   -947        1481        -3384
H26   0.127   -2.766  -1.516  732         -754        923
H27   1.677   -3.635  -1.625  2067        -1761       -2265